Geometry, computed (gas phase, Å, at the energy minimum)

**C=C(/C=C/C(N)=O)C(C)(C)C, C9H15NO**

Rotational constants (GHz): 2.256, 0.518, 0.475

26
C=C(/C=C/C(N)=O)C(C)(C)C
H -0.145 2.441 0.286
C 0.723 -1.216 1.477
C 0.819 -0.003 -0.632
N 2.487 -1.547 -3.455
H 2.500 -2.485 -3.108
H -1.969 -0.923 2.288
H -2.530 0.729 2.548
H -2.908 1.102 0.160
H -2.381 -0.545 -0.210
C 1.345 -0.928 -1.441
H 0.185 2.125 1.993
H 2.946 -1.332 -4.320
H -0.969 0.225 3.190
C -0.564 2.035 1.206
C -1.651 0.118 2.346
C -2.043 0.483 -0.081
H 1.617 -1.750 1.187
C 0.202 -0.277 0.676
O 1.986 0.631 -3.128
H -1.423 2.650 1.477
C -1.005 0.575 1.043
H 0.840 1.019 -0.995
H -1.636 0.828 -1.031
H 0.294 -1.457 2.437
C 1.959 -0.520 -2.732
H 1.321 -1.979 -1.181

**C=C(/C=C\C(N)=O)C(C)(C)C, C9H15NO**

Rotational constants (GHz): 1.987, 0.643, 0.629

26
C=C(/C=C\C(N)=O)C(C)(C)C
H 1.278 -2.202 -2.003
H -3.579 1.094 0.052
C -0.612 -1.325 1.339
H -0.757 0.048 -1.907
H -2.201 0.085 0.369
H 0.334 1.336 -1.396
N -2.615 0.997 0.313
H 2.885 -0.526 -1.313
H 2.759 -0.889 0.412
O -2.626 3.132 1.038
H 1.154 -2.767 -0.337
H -0.704 -2.333 0.964
C -2.043 2.067 0.923
H -1.099 -1.096 2.277
C -0.645 1.948 1.428
C 2.333 -0.299 -0.400
C 0.284 0.289 -1.694
H -0.306 -2.357 -1.248
C 0.247 0.956 1.309
C 0.096 -0.388 0.696
H 1.233 1.156 1.716
H 0.860 0.167 -2.612
H -0.339 2.858 1.926
C 0.732 -2.077 -1.068
H 2.482 0.757 -0.178
C 0.850 -0.630 -0.605

**C=C(/C=C/C)C(C)=O, C7H10O**

Rotational constants (GHz): 4.395, 1.098, 0.900

18
C=C(/C=C/C)C(C)=O
C 0.974 0.024 -1.570
H 1.084 -1.720 -2.822
H -1.308 -1.806 0.280
H -0.187 -0.590 -3.275
H -0.837 -1.980 -1.495
H -0.852 0.725 3.821
O 1.788 0.912 -1.411
C -0.586 1.339 2.960
C -0.727 -1.452 -0.560
H 0.438 1.684 3.088
C 0.835 -0.663 -2.906
H 1.222 0.808 0.985
C 0.251 0.360 0.815
C -0.738 0.568 1.689
H -1.246 2.207 2.971
H 1.512 -0.186 -3.607
C 0.104 -0.406 -0.430
H -1.726 0.175 1.470

**C=C(/C=C/C)CC, C7H12**

Rotational constants (GHz): 5.622, 1.313, 1.085

19
C=C(/C=C/C)CC
H -2.687 2.356 1.460
H 1.048 -0.219 1.412
H 2.198 -2.294 0.596
C 1.314 -0.328 0.357
C 0.070 -0.689 -0.410
H 0.783 -2.501 -1.258
H 1.639 0.664 0.033
C -2.327 2.246 0.436
H -1.951 -0.075 -0.900
H -0.942 -2.015 -1.696
H 2.782 -1.411 -0.813
C -1.077 0.218 -0.327
H -0.267 1.661 0.962
H -3.138 1.849 -0.171
C -0.028 -1.796 -1.160
C 2.470 -1.306 0.225
H -2.085 3.246 0.074
H 3.327 -0.958 0.799
C -1.130 1.352 0.383

**C=C(/C=C\C)CCl, C6H9Cl**

Rotational constants (GHz): 3.245, 1.296, 1.114

16
C=C(/C=C\C)CCl
C -0.431 -0.352 0.908
H -2.271 1.654 0.568
C 1.865 -1.180 0.212
H 0.796 -1.508 2.105
C -0.792 0.376 -0.318
H 1.912 -2.189 -0.203
H -0.232 -1.099 -1.721
H 1.817 -0.476 -0.615
Cl -0.281 2.881 0.614
H 2.795 -1.017 0.756
C -1.432 1.714 -0.121
H -0.907 0.475 -2.421
C 0.699 -1.033 1.135
H -1.150 -0.282 1.718
H -1.759 2.144 -1.062
C -0.628 -0.108 -1.554

**C=C(/C=C/C)CN, C6H11N**

Rotational constants (GHz): 5.642, 1.319, 1.089

18
C=C(/C=C/C)CN
H -1.630 2.511 -0.271
H 0.355 0.503 1.820
N -1.435 1.501 2.099
H -2.375 1.538 1.728
H 1.352 -3.283 -1.043
C -0.472 0.740 -0.125
H -1.070 -0.454 1.529
H 2.785 -2.311 -0.769
C 0.945 -1.302 -0.336
H -1.045 2.429 2.003
H 0.866 -1.494 0.728
C -0.637 0.535 1.364
H 1.774 -2.000 -2.184
C -1.030 1.769 -0.777
H 0.423 -0.060 -1.931
H -0.892 1.886 -1.843
C 1.757 -2.273 -1.130
C 0.331 -0.235 -0.863